**Bond strengths, calculated (gas phase, 298.15 K, from a machine-learned potential, ±0.6 kcal/mol)**

**CC(=O)CCC(C)=S**

bond: radicals formed; bond dissociation enthalpy (kcal/mol)
- C-H: [CH2]C(=O)CCC(C)=S + [H]; 96.8
- C-H: CC(=O)[CH]CC(C)=S + [H]; 93.8
- C-C: C[C]=O + [CH2]CC(C)=S; 86.2
- C-C: [CH2]CC(C)=O + C[C]=S; 86.2
- C-C: [CH3] + CC(=S)CC[C]=O; 86.1
- C-C: CC(=O)CC[C]=S + [CH3]; 86.0
- C-H: [CH2]C(=S)CCC(C)=O + [H]; 84.9
- C-H: CC(=O)C[CH]C(C)=S + [H]; 83.0
- C-C: [CH2]C(C)=O + [CH2]C(C)=S; 68.5

**CP(C)c1nnnc(Br)c1OC(=O)c1cnncn1**

- C-H: CP(C)c1nnnc(Br)c1OC(=O)c1[c]nncn1 + [H]; 111.2
- C-H: CP(C)c1nnnc(Br)c1OC(=O)c1cnn[c]n1 + [H]; 111.1
- C-H: [CH2]P(C)c1nnnc(Br)c1OC(=O)c1cnncn1 + [H]; 99.8
- C-O: CP(C)c1[c]c(Br)nnn1 + [O]C(=O)c1cnncn1; 99.7
- C-C: CP(C)c1nnnc(Br)c1O[C]=O + [c]1cnncn1; 97.3
- C-P: C[P]C + O=C(Oc1[c]nnnc1Br)c1cnncn1; 85.8
- C-O: CP(C)c1nnnc(Br)c1[O] + O=[C]c1cnncn1; 76.7
- C-Br: CP(C)c1nnn[c]c1OC(=O)c1cnncn1 + [Br]; 76.0
- C-P: [CH3] + C[P]c1nnnc(Br)c1OC(=O)c1cnncn1; 72.9